Computed bond dissociation enthalpies (isolated molecules, 298.15 K, ±2 kJ/mol)

O=C(O)C(C(=O)O)C1CC1:

bond: radicals formed, bond dissociation enthalpy (kJ/mol)
- C-C: O=[C]O + O=C(O)[CH]C1CC1, 329
- C-H: O=C(O)[C](C(=O)O)C1CC1 + hydrogen atom ([H]), 369
- C-C: O=C(O)[CH]C(=O)O + [CH]1CC1, 378
- C-H: O=C(O)C([C]1CC1)C(=O)O + hydrogen atom ([H]), 446
- C-H: O=C(O)C(C(=O)O)C1[CH]C1 + hydrogen atom ([H]), 457
- C-O: O=[C]C(C(=O)O)C1CC1 + hydroxyl radical ([OH]), 457
- O-H: [O]C(=O)C(C(=O)O)C1CC1 + hydrogen atom ([H]), 462

CC1C=C1F:

- C-C: methyl radical ([CH3]) + FC1=C[CH]1, 351
- C-H: C[C]1C=C1F + hydrogen atom ([H]), 406
- C-H: [CH2]C1C=C1F + hydrogen atom ([H]), 409
- C-H: CC1[C]=C1F + hydrogen atom ([H]), 467
- C-F: CC1[C]=C1 + fluorine atom ([F]), 483

CCc1cc(OC(C)=O)cc(SC)c1:

- C-S: CCc1cc([S])cc(OC(C)=O)c1 + methyl radical ([CH3]), 282
- C-O: CCc1cc([O])cc(SC)c1 + acetyl radical (C[C]=O), 314
- C-C: methyl radical ([CH3]) + [CH2]c1cc(OC(C)=O)cc(SC)c1, 327
- C-S: CCc1c[c]cc(OC(C)=O)c1 + C[S], 362
- C-H: C[CH]c1cc(OC(C)=O)cc(SC)c1 + hydrogen atom ([H]), 369
- C-C: CCc1cc(O[C]=O)cc(SC)c1 + methyl radical ([CH3]), 388
- C-H: [CH2]Sc1cc(CC)cc(OC(C)=O)c1 + hydrogen atom ([H]), 394
- C-H: [CH2]C(=O)Oc1cc(CC)cc(SC)c1 + hydrogen atom ([H]), 412
- C-O: CCc1c[c]cc(SC)c1 + CC([O])=O, 418
- C-H: [CH2]Cc1cc(OC(C)=O)cc(SC)c1 + hydrogen atom ([H]), 426
- C-C: ethyl radical ([CH2]C) + CSc1c[c]cc(OC(C)=O)c1, 430
- C-H: CCc1cc(OC(C)=O)[c]c(SC)c1 + hydrogen atom ([H]), 471
- C-H: CCc1[c]c(SC)cc(OC(C)=O)c1 + hydrogen atom ([H]), 472
- C-H: CCc1[c]c(OC(C)=O)cc(SC)c1 + hydrogen atom ([H]), 477

Cc1cc(CO)on1:

- C-O: [CH2]c1cc(C)no1 + hydroxyl radical ([OH]), 334
- C-H: Cc1cc([CH]O)on1 + hydrogen atom ([H]), 341
- C-H: [CH2]c1cc(CO)on1 + hydrogen atom ([H]), 391
- O-H: Cc1cc(C[O])on1 + hydrogen atom ([H]), 443
- C-C: Cc1c[c]on1 + [CH2]O, 444
- C-C: methyl radical ([CH3]) + OCc1c[c]no1, 461
- C-H: Cc1[c]c(CO)on1 + hydrogen atom ([H]), 507

NC(=O)C(O)C(=O)OC[N+](=O)[O-]:

- C-N: [CH2]OC(=O)C(O)C(N)=O + O=[N+][O-], 249
- C-C: N[C]=O + O=C([CH]O)OC[N+](=O)[O-], 302
- C-H: NC(=O)[C](O)C(=O)OC[N+](=O)[O-] + hydrogen atom ([H]), 326
- C-C: NC(=O)[CH]O + O=[C]OC[N+](=O)[O-], 339
- C-O: NC(=O)[CH]C(=O)OC[N+](=O)[O-] + hydroxyl radical ([OH]), 369
- C-O: NC(=O)C(O)C([O])=O + [CH2][N+](=O)[O-], 371
- C-O: NC(=O)C(O)[C]=O + [O]C[N+](=O)[O-], 413
- C-H: NC(=O)C(O)C(=O)O[CH][N+](=O)[O-] + hydrogen atom ([H]), 418
- C-N: amino radical ([NH2]) + O=[C]C(O)C(=O)OC[N+](=O)[O-], 436
- O-H: NC(=O)C([O])C(=O)OC[N+](=O)[O-] + hydrogen atom ([H]), 462
- N-H: [NH]C(=O)C(O)C(=O)OC[N+](=O)[O-] + hydrogen atom ([H]), 484

C#CCC(=O)ON=C:

- N-O: C#CCC([O])=O + C=[N], 207
- C-O: C#CC[C]=O + C=N[O], 299
- C-C: C#C[CH2] + C=NO[C]=O, 324
- C-H: C#C[CH]C(=O)ON=C + hydrogen atom ([H]), 358
- C-H: [CH]=NOC(=O)CC#C + hydrogen atom ([H]), 439
- C-C: [C]#C + [CH2]C(=O)ON=C, 496
- C-H: [C]#CCC(=O)ON=C + hydrogen atom ([H]), 560

COC=COC:

- C-O: methyl radical ([CH3]) + COC=C[O], 221
- C-O: methoxy radical (C[O]) + [CH]=COC, 399
- C-H: [CH2]OC=COC + hydrogen atom ([H]), 407
- C-H: CO[C]=COC + hydrogen atom ([H]), 449

CC(C)(CN)CS(C)(=O)=O:

- C-S: CC(C)(CN)C[S](=O)=O + methyl radical ([CH3]), 297
- C-S: [CH2]C(C)(C)CN + C[S](=O)=O, 308
- C-C: C[C](C)CS(C)(=O)=O + [CH2]N, 330
- C-C: methyl radical ([CH3]) + C[C](CN)CS(C)(=O)=O, 354
- C-N: [CH2]C(C)(C)CS(C)(=O)=O + amino radical ([NH2]), 374
- C-C: C[C](C)CN + [CH2]S(C)(=O)=O, 383
- C-H: CC(C)([CH]N)CS(C)(=O)=O + hydrogen atom ([H]), 395
- N-H: CC(C)(C[NH])CS(C)(=O)=O + hydrogen atom ([H]), 419
- C-H: CC(C)([CH]S(C)(=O)=O)CN + hydrogen atom ([H]), 421
- C-H: [CH2]C(C)(CN)CS(C)(=O)=O + hydrogen atom ([H]), 429
- C-H: [CH2]S(=O)(=O)CC(C)(C)CN + hydrogen atom ([H]), 438